Effects of one substituent, calculated (isolated molecules, 298.15 K, from a machine-learned potential, ±3 kJ/mol)

Bond dissociation enthalpy:

substituent	molecule	product	bond dissociation enthalpy (kJ/mol)
2-thienyl	Nc1ccc(CC(=O)Cc2cccs2)cc1	Nc1ccc(C[C]=O)cc1 + [CH2]c1cccs1	292.3
phenyl	Nc1ccc(CC(=O)Cc2ccccc2)cc1	Nc1ccc(C[C]=O)cc1 + [CH2]c1ccccc1	306.3
4-fluorophenyl	Nc1ccc(CC(=O)Cc2ccc(F)cc2)cc1	Nc1ccc(C[C]=O)cc1 + [CH2]c1ccc(F)cc1	307.6
4-pyridyl	Nc1ccc(CC(=O)Cc2ccncc2)cc1	Nc1ccc(C[C]=O)cc1 + [CH2]c1ccncc1	311.3
methylsulfonyl	CS(=O)(=O)CC(=O)Cc1ccc(N)cc1	[CH2]S(C)(=O)=O + Nc1ccc(C[C]=O)cc1	365.3

Esterification with methanol with CO:

substituent	molecule	product	reaction enthalpy (kJ/mol)
cyano	N#CN(C(=O)O)c1ccc(Cl)cc1	COC(=O)N(C#N)c1ccc(Cl)cc1 + O	-23.6
propynyl	CC#CN(C(=O)O)c1ccc(Cl)cc1	CC#CN(C(=O)OC)c1ccc(Cl)cc1 + O	-20.4
H	O=C(O)Nc1ccc(Cl)cc1	COC(=O)Nc1ccc(Cl)cc1 + O	-19.0
benzyl	O=C(O)N(Cc1ccccc1)c1ccc(Cl)cc1	COC(=O)N(Cc1ccccc1)c1ccc(Cl)cc1 + O	-18.4
methyl	CN(C(=O)O)c1ccc(Cl)cc1	COC(=O)N(C)c1ccc(Cl)cc1 + O	-18.2

Proton affinity:

substituent	molecule	product	proton affinity (kJ/mol)
H	O=C(O)Nc1ccc(Cl)cc1	OC(=[OH+])Nc1ccc(Cl)cc1	841.0
propynyl	CC#CN(C(=O)O)c1ccc(Cl)cc1	CC#CN(C(O)=[OH+])c1ccc(Cl)cc1	855.1
methyl	CN(C(=O)O)c1ccc(Cl)cc1	CN(C(O)=[OH+])c1ccc(Cl)cc1	875.0
ethyl	CCN(C(=O)O)c1ccc(Cl)cc1	CCN(C(O)=[OH+])c1ccc(Cl)cc1	880.3
benzyl	O=C(O)N(Cc1ccccc1)c1ccc(Cl)cc1	OC(=[OH+])N(Cc1ccccc1)c1ccc(Cl)cc1	884.9